## Computed electron affinities of radicals (gas phase, 298.15 K, machine-learned potential, ±0.5 kcal/mol)

{"radical": "N[C](F)C(=O)NCS", "anion": "N[C-](F)C(=O)NCS", "electron_affinity_kcal_per_mol": 31.2}
{"radical": "NC(F)C(=O)[N]CS", "anion": "NC(F)C(=O)[N-]CS", "electron_affinity_kcal_per_mol": 78.6}
{"radical": "NC(F)C(=O)NC[S]", "anion": "NC(F)C(=O)NC[S-]", "electron_affinity_kcal_per_mol": 60.3}
{"radical": "N[C](F)C(=O)NC[N+](=O)[O-]", "anion": "N[C-](F)C(=O)NC[N+](=O)[O-]", "electron_affinity_kcal_per_mol": 36.7}
{"radical": "NC(F)C(=O)[N]C[N+](=O)[O-]", "anion": "NC(F)C(=O)[N-]C[N+](=O)[O-]", "electron_affinity_kcal_per_mol": 88.6}
{"radical": "N[C](F)C(=O)NCc1ccc(C(F)(F)F)cc1", "anion": "N[C-](F)C(=O)NCc1ccc(C(F)(F)F)cc1", "electron_affinity_kcal_per_mol": 32.4}
{"radical": "NC(F)C(=O)[N]Cc1ccc(C(F)(F)F)cc1", "anion": "NC(F)C(=O)[N-]Cc1ccc(C(F)(F)F)cc1", "electron_affinity_kcal_per_mol": 80.9}